Deprotonation enthalpies (computed, isolated molecules, 298.15 K, machine-learned potential, ±0.02 eV):

O=C(O)c1cc(S)n[nH]1

| ion formed | atom | deprotonation enthalpy (eV) |
| --- | --- | --- |
| O=C([O-])c1cc(S)n[nH]1 | O | 14.276 |
| O=C(O)c1cc(S)n[n-]1 | N | 14.622 |
| O=C(O)c1cc([S-])n[nH]1 | S | 14.625 |

O=C(O)c1cc[nH]n1

| ion formed | atom | deprotonation enthalpy (eV) |
| --- | --- | --- |
| O=C(O)c1cc[n-]n1 | N | 14.456 |
| O=C([O-])c1cc[nH]n1 | O | 14.983 |

O=C(O)c1ccn[nH]1

| ion formed | atom | deprotonation enthalpy (eV) |
| --- | --- | --- |
| O=C([O-])c1ccn[nH]1 | O | 14.416 |
| O=C(O)c1ccn[n-]1 | N | 14.878 |

O=Cc1cc(C(F)(F)F)[nH]n1

| ion formed | atom | deprotonation enthalpy (eV) |
| --- | --- | --- |
| O=Cc1cc(C(F)(F)F)[n-]n1 | N | 14.093 |

O=Cc1cc(C(F)(F)F)n[nH]1

| ion formed | atom | deprotonation enthalpy (eV) |
| --- | --- | --- |
| O=Cc1cc(C(F)(F)F)n[n-]1 | N | 14.166 |

O=Cc1cc(C2CO2)[nH]n1

| ion formed | atom | deprotonation enthalpy (eV) |
| --- | --- | --- |
| O=Cc1cc(C2CO2)[n-]n1 | N | 14.544 |

O=Cc1cc(CO)n[nH]1

| ion formed | atom | deprotonation enthalpy (eV) |
| --- | --- | --- |
| O=Cc1cc(CO)n[n-]1 | N | 14.441 |
| O=Cc1cc(C[O-])n[nH]1 | O | 15.865 |

O=Cc1cc(Cl)n[nH]1

| ion formed | atom | deprotonation enthalpy (eV) |
| --- | --- | --- |
| O=Cc1cc(Cl)n[n-]1 | N | 14.342 |

O=Cc1cc(F)n[nH]1

| ion formed | atom | deprotonation enthalpy (eV) |
| --- | --- | --- |
| O=Cc1cc(F)n[n-]1 | N | 14.438 |

O=Cc1cc(O)[nH]n1

| ion formed | atom | deprotonation enthalpy (eV) |
| --- | --- | --- |
| O=Cc1cc([O-])[nH]n1 | O | 14.265 |
| O=Cc1cc(O)[n-]n1 | N | 14.479 |

O=Cc1cc(O)n[nH]1

| ion formed | atom | deprotonation enthalpy (eV) |
| --- | --- | --- |
| O=Cc1cc(O)n[n-]1 | N | 14.626 |
| O=Cc1cc([O-])n[nH]1 | O | 14.933 |

O=Cc1ccn[nH]1

| ion formed | atom | deprotonation enthalpy (eV) |
| --- | --- | --- |
| O=Cc1ccn[n-]1 | N | 14.717 |